# Enthalpies of isomers of C7H11NO4 (computed, isolated molecules, 298.15 K, from a machine-learned potential, ±0.2 kcal/mol)

isomer                 enthalpy above the lowest of these (kcal/mol)
CCCC(=O)O/N=C/C(=O)OC  0.0
CCCC(=O)O/N=C\C(=O)OC  3.0